Vibrations of C#C[C@@](O)(C#N)CC(C)=O, C7H7NO2, computed (gas phase, harmonic):

Harmonic vibrations (cm^-1): 48, 90, 116, 123, 132, 180, 245, 262, 323, 382, 444, 482, 504, 565, 578, 614, 648, 666, 686, 755, 828, 870, 984, 995, 1064, 1119, 1148, 1205, 1264, 1364, 1405, 1438, 1451, 1471, 1484, 1766, 2191, 2285, 3045, 3054, 3108, 3117, 3170, 3462, 3681
Zero-point energy: 78.4 kcal/mol
Entropy at 298.15 K (vibrations below 60 cm^-1 counted as 60): 424.3 J/(mol K)
Rotational constants (GHz): 2.050, 0.958, 0.857